**Geometry (calculated, isolated molecules, Å, at the energy minimum)**

C=C[C@H](CF)OC(=O)CC, C7H11FO2

Rotational constants (GHz): 2.168, 0.720, 0.633

21
C7H11FO2
C -1.60 -2.74 -1.49
C -1.32 -2.11 -0.35
C -0.07 -1.31 -0.15
C 0.81 -1.88 0.93
F 0.10 -2.01 2.11
O -0.48 0.02 0.20
C 0.42 1.00 -0.04
O 1.51 0.79 -0.51
C -0.13 2.34 0.35
C 0.89 3.45 0.17
H -0.94 -2.68 -2.34
H -2.50 -3.33 -1.60
H -1.99 -2.17 0.50
H 0.51 -1.27 -1.07
H 1.66 -1.22 1.12
H 1.17 -2.87 0.64
H -1.02 2.51 -0.25
H -0.47 2.27 1.38
H 1.77 3.28 0.79
H 0.46 4.41 0.45
H 1.22 3.51 -0.86

C=C[C@H](CF)OC(=O)CCCl, C7H10ClFO2

Rotational constants (GHz): 1.679, 0.374, 0.328

21
C7H10ClFO2
C 2.86 -0.74 -0.54
C 1.79 -1.33 -0.01
C 0.90 -0.65 0.98
C 0.70 -1.49 2.21
F -0.03 -0.78 3.15
O -0.42 -0.47 0.40
C -0.60 0.67 -0.28
O 0.23 1.53 -0.41
C -1.99 0.72 -0.87
C -2.24 2.05 -1.54
Cl -3.88 2.07 -2.25
H 3.12 0.28 -0.28
H 3.49 -1.25 -1.26
H 1.52 -2.34 -0.30
H 1.29 0.33 1.25
H 1.66 -1.74 2.64
H 0.15 -2.40 1.97
H -2.09 -0.10 -1.58
H -2.72 0.54 -0.08
H -1.54 2.23 -2.35
H -2.19 2.87 -0.84